**Computed conformers (gas phase, atoms numbered as in the SMILES, hydrogens last, machine-learned potential, ±0.4 kJ/mol)**

**C[Si](C)(C)/C(=C/Oc1ccccc1)C1CC1**

conformer  shape                                                                         relative energy (kJ/mol)
1          C1-Si2-C5-C6 -121°; C5-C6-O7-C8 -152°; C6-O7-C8-C9 29°; Si2-C5-C14-C15 -148°  0.0
2          C1-Si2-C5-C6 122°; C5-C6-O7-C8 -155°; C6-O7-C8-C9 29°; Si2-C5-C14-C15 -68°    0.6
3          C1-Si2-C5-C6 -123°; C5-C6-O7-C8 151°; C6-O7-C8-C9 -28°; Si2-C5-C14-C15 139°   0.7
4          C1-Si2-C5-C6 -2°; C5-C6-O7-C8 53°; C6-O7-C8-C9 25°; Si2-C5-C14-C15 -139°      5.6

**C[Si](C)(C)/C(=C\[SiH3])C1CC1**

conformer  shape                                 relative energy (kJ/mol)
1          C1-Si2-C5-C6 -162°; Si2-C5-C8-C9 81°  0.0
2          C1-Si2-C5-C6 -70°; Si2-C5-C8-C9 159°  1.4
3          C1-Si2-C5-C6 118°; Si2-C5-C8-C9 -90°  3.2

**C[Si](C)(C)/C(=C\c1ccc([N+](=O)[O-])cc1)C1CC1**

conformer  shape                                                                            relative energy (kJ/mol)
1          C1-Si2-C5-C6 30°; C5-C6-C7-C8 56°; C9-C10-N11-O12 -180°; Si2-C5-C16-C17 -154°    0.0
2          C1-Si2-C5-C6 31°; C5-C6-C7-C8 -119°; C9-C10-N11-O12 -180°; Si2-C5-C16-C17 87°    3.1
3          C1-Si2-C5-C6 -34°; C5-C6-C7-C8 116°; C9-C10-N11-O12 -179°; Si2-C5-C16-C17 -160°  3.2
4          C1-Si2-C5-C6 149°; C5-C6-C7-C8 -123°; C9-C10-N11-O12 -1°; Si2-C5-C16-C17 158°    3.3

**C[Si](C)(C)/C=C(\C#N)C1CC1**

conformer  shape                                relative energy (kJ/mol)
1          C1-Si2-C5-C6 60°; C5-C6-C9-C10 92°   0.0
2          C1-Si2-C5-C6 180°; C5-C6-C9-C10 35°  1.3

**C[Si](C)(C)/C=C(/C1CC1)[C@@H]1CO1**

conformer  shape                                                    relative energy (kJ/mol)
1          C1-Si2-C5-C6 55°; C5-C6-C7-C8 20°; C5-C6-C10-C11 75°     0.0
2          C1-Si2-C5-C6 177°; C5-C6-C7-C8 79°; C5-C6-C10-C11 -146°  0.5
3          C1-Si2-C5-C6 59°; C5-C6-C7-C8 -94°; C5-C6-C10-C11 74°    1.1
4          C1-Si2-C5-C6 57°; C5-C6-C7-C8 23°; C5-C6-C10-C11 75°     2.1

**C[Si](C)(C)/C=C(/OC(F)(F)F)C1CC1**

conformer  shape                                                                     relative energy (kJ/mol)
1          C1-Si2-C5-C6 31°; C5-C6-O7-C8 7°; C6-O7-C8-F9 177°; C5-C6-C12-C13 50°     0.0
2          C1-Si2-C5-C6 -95°; C5-C6-O7-C8 85°; C6-O7-C8-F9 172°; C5-C6-C12-C13 46°   2.6
3          C1-Si2-C5-C6 32°; C5-C6-O7-C8 123°; C6-O7-C8-F9 -46°; C5-C6-C12-C13 50°   3.7
4          C1-Si2-C5-C6 90°; C5-C6-O7-C8 130°; C6-O7-C8-F9 -47°; C5-C6-C12-C13 -98°  5.6